Computed heats of reaction (gas phase, 298.15 K, ±3 kJ/mol)

reaction: reaction enthalpy (kJ/mol), Gibbs energy of reaction (kJ/mol)
CCOCC(C)(C)C + ClCl → CC(Cl)OCC(C)(C)C + Cl: -147, -143
CCOCC(C)(C)C + C → CC(C)(C)C + CCOC: 23, 22
CCOCC(C)(C)C + C → CC + CCOCC(C)C: 23, 17
CCOCC(C)(C)C + ClCl → CCOC(Cl)C(C)(C)C + Cl: -144, -140
CC(=O)NC=CCC=O + ClCl → CC(=O)NC=CC(Cl)C=O + Cl: -114, -111
CC(=O)NC=CCC=O + CN → CN=CCC=CNC(C)=O + O: -7, -4
CC(=O)NC=CCC=O + O → CC(=O)NC(O)CCC=O: -57, -9
CC(=O)NC=CCC=O + O → CC(=O)NC=CCC(O)O: -30, 18
CC(=O)NC=CCC=O + O → CC(=O)O + NC=CCC=O: 15, 11
CC(=O)NC=CCC=O + C#N → CC(=O)NC=CCC(O)C#N: -53, -9
CC(=O)NC=CCC=O + C → CC + O=CCC=CNC=O: 39, 39
CC(=O)NC=CCC=O + BrBr → CC(=O)NC(Br)C(Br)CC=O: -100, -52
NCNS(=O)(=O)CO + ClCl → NC(Cl)NS(=O)(=O)CO + Cl: -129, -129
NCNS(=O)(=O)CO → NCNS(=O)(=O)C=O + [H][H]: 110, 69
NCNS(=O)(=O)CO + ClCl → NCNS(=O)(=O)C(O)Cl + Cl: -122, -118
COC(=O)C1CC1C=O + [H][H] → COC(=O)C(C)CC=O: -138, -104
COC(=O)C1CC1C=O + CO → COC(=O)C1CC1C(O)OC: -37, 18
COC(=O)C1CC1C=O + [H][H] → COC(=O)CCCC=O: -134, -100
COC(=O)C1CC1C=O + [H][H] → COC(=O)C1CC1CO: -65, -29
COC(=O)C1CC1C=O + CN → CN=CC1CC1C(=O)OC + O: -19, -14
COC(=O)C1CC1C=O + OO → COC(=O)C1CC1C(=O)O + O: -370, -363
COC(=O)C1CC1C=O + C → CC1CC1C=O + COC=O: 43, 35
COC(=O)C1CC1C=O + C#N → COC(=O)C1CC1C(O)C#N: -47, 0
CCC=CCC(C)C + ClCl → CC(C)CC=CCCCl + Cl: -121, -118
CCC=CCC(C)C + Cl → CCCC(Cl)CC(C)C: -66, -19
CCC=CCC(C)C + Cl → CCC(Cl)CCC(C)C: -65, -17
CCC=CCC(C)C + [H][H] → CCCCCC(C)C: -114, -78
CCC=CCC(C)C + C=CC=C → CCC1CC=CCC1CC(C)C: -154, -87
CCC=CCC(C)C + C → CCC + CCC=CCC: 20, 14
CCC=CCC(C)C + Br → CCC(Br)CCC(C)C: -73, -26
CCC=CCC(C)C + O → CCC(O)CCC(C)C: -38, 11
C#CC1CCCNCC1 + ClCl → C#CC1CCCNCC1Cl + Cl: -131, -127
C#CC1CCCNCC1 + C → C#C + CC1CCCNCC1: 28, 29
C#CC1CCCNCC1 + ClCl → C#CC1CCNCCC1Cl + Cl: -125, -122
C#CC1CCCNCC1 + [H][H] → C=CC1CCCNCC1: -166, -130